**Bond strengths, calculated (isolated molecules, 298.15 K, some bonds left out, machine-learned potential, ±0.02 eV)**

O=[N+]([O-])OCCCF:

bond	radicals formed	bond dissociation enthalpy (eV)
C-O	[O][N+](=O)[O-] + [CH2]CCF	3.613
C-C	[CH2]O[N+](=O)[O-] + [CH2]CF	3.951
C-C	[CH2]CO[N+](=O)[O-] + [CH2]F	4.022
C-F	[CH2]CCO[N+](=O)[O-] + [F]	4.909
C-H	O=[N+]([O-])OC[CH]CF + [H]	4.389
C-H	O=[N+]([O-])OCC[CH]F + [H]	4.350
N-O	O=[N+][O-] + [O]CCCF	1.784

O=[N+]([O-])OCC[SiH3]:

bond	radicals formed	bond dissociation enthalpy (eV)
C-O	[O][N+](=O)[O-] + [CH2]C[SiH3]	3.525
C-C	[CH2]O[N+](=O)[O-] + [CH2][SiH3]	3.805
C-Si	[CH2]CO[N+](=O)[O-] + [SiH3]	3.766
C-H	O=[N+]([O-])OC[CH][SiH3] + [H]	4.314
Si-H	O=[N+]([O-])OCC[SiH2] + [H]	4.017
N-O	O=[N+][O-] + [O]CC[SiH3]	1.857

O=[N+]([O-])OCCc1ccc(C(F)(F)F)cc1:

bond	radicals formed	bond dissociation enthalpy (eV)
C-O	[O][N+](=O)[O-] + [CH2]Cc1ccc(C(F)(F)F)cc1	3.607
C-C	[CH2]O[N+](=O)[O-] + [CH2]c1ccc(C(F)(F)F)cc1	3.377
C-C	[CH2]CO[N+](=O)[O-] + FC(F)(F)c1cc[c]cc1	4.500
C-C	O=[N+]([O-])OCCc1cc[c]cc1 + F[C](F)F	4.794
C-F	O=[N+]([O-])OCCc1ccc([C](F)F)cc1 + [F]	5.169
C-H	O=[N+]([O-])OC[CH]c1ccc(C(F)(F)F)cc1 + [H]	3.877
C-H	O=[N+]([O-])OCCc1[c]cc(C(F)(F)F)cc1 + [H]	4.911
C-H	O=[N+]([O-])OCCc1c[c]c(C(F)(F)F)cc1 + [H]	4.957
N-O	O=[N+][O-] + [O]CCc1ccc(C(F)(F)F)cc1	1.783

O=[N+]([O-])OCCc1ccc(F)cc1:

bond	radicals formed	bond dissociation enthalpy (eV)
C-O	[O][N+](=O)[O-] + [CH2]Cc1ccc(F)cc1	3.625
C-C	[CH2]O[N+](=O)[O-] + [CH2]c1ccc(F)cc1	3.395
C-C	[CH2]CO[N+](=O)[O-] + Fc1cc[c]cc1	4.520
C-F	O=[N+]([O-])OCCc1cc[c]cc1 + [F]	5.487
C-H	O=[N+]([O-])OC[CH]c1ccc(F)cc1 + [H]	3.881
C-H	O=[N+]([O-])OCCc1[c]cc(F)cc1 + [H]	4.900
C-H	O=[N+]([O-])OCCc1c[c]c(F)cc1 + [H]	5.001
N-O	O=[N+][O-] + [O]CCc1ccc(F)cc1	1.796